Reaction enthalpies from bond strengths, computed (gas phase, 298.15 K, bond dissociation enthalpies in kJ/mol, ±2 kJ/mol):

N#CCNC(=O)OCCN + CCl -> CC#N + NCCOC(=O)NCCl
Broken: C-C in N#CCNC(=O)OCCN 461.9, C-Cl in CCl 349.7
Formed: C-C in CC#N 511.7, C-Cl in NCCOC(=O)NCCl 330.8
ΔH = 811.6 - 842.5 = -30.9 kJ/mol